# Vibrations of CO[C@](O)(CC(=O)O)c1ccc(N)cc1, C10H13NO4, calculated (gas phase, harmonic)

Frequencies (harmonic, cm-1): 36, 51, 63, 83, 96, 134, 177, 222, 225, 245, 283, 333, 358, 379, 390, 404, 419, 497, 521, 540, 564, 613, 628, 642, 649, 676, 700, 743, 794, 835, 837, 847, 892, 914, 966, 985, 995, 1036, 1071, 1091, 1108, 1143, 1178, 1187, 1190, 1196, 1222, 1244, 1263, 1306, 1308, 1331, 1352, 1417, 1455, 1465, 1469, 1481, 1497, 1524, 1560, 1635, 1657, 1675, 1790, 3034, 3079, 3109, 3150, 3152, 3171, 3172, 3189, 3217, 3568, 3671, 3682, 3757
Zero-point energy: 595 kJ/mol
Entropy at 298.15 K (vibrations below 60 cm^-1 counted as 60): 504.0 J/(mol K)
Rotational constants (GHz): 1.326, 0.313, 0.307